Computed enthalpies of isomers (isolated molecules, 298.15 K)

C16H20 (±1.1 kJ/mol):

isomer                              enthalpy above the lowest of these (kJ/mol)
C#CC[C@H]1CC[C@@H](c2ccc(C)cc2)CC1  6.6
C#CC[C@H]1CC[C@H](c2ccc(C)cc2)CC1   0.0

C8H9F2NS (±2 kJ/mol):

isomer                              enthalpy above the lowest of these (kJ/mol)
CCSc1ccc(C(F)F)cn1                  0.0
N#C[C@]1(C(F)F)[C@@H]2CCSC[C@@H]21  96.2
C=C[C@@H](S/C=C/CC#N)C(F)F          143.4